## Tautomers, calculated (isolated molecules, 298.15 K, machine-learned potential, ±2 kJ/mol)

tautomer A	tautomer B	ΔH (A to B) (kJ/mol)	ΔG (A to B) (kJ/mol)	B at equilibrium (%)
COC(=O)c1c[nH]c(C(=O)OC)n1	COC(=O)C1=NC(C(=O)OC)C=N1	117	115	<1
COC(=O)c1c[nH]c(C(=O)OC)n1	COC(=O)C1=NC(=C(O)OC)C=N1	112	113	<1
COC(=O)c1c[nH]c(C(=O)OC)n1	COC(=O)C1=NC(C(=O)OC)N=C1	107	106	<1
COC(=O)c1c[nH]c(C(=O)OC)n1	COC(=O)c1cnc(C(=O)OC)[nH]1	-7	-7	94
O=CCC=Cc1cccc(S)c1	OC=CC=CC1=CC=CC(=S)C1	100	102	<1
O=CCC=Cc1cccc(S)c1	O=CC=CCC1=CC=CC(=S)C1	96	98	<1
O=CCC=Cc1cccc(S)c1	OC=CC=Cc1cccc(S)c1	12	12	<1
O=CCC=Cc1cccc(S)c1	O=CC=CC=C1C=CCC(=S)C1	97	100	<1
CC(=O)CNOC(C)=O	C=C(O)ONCC(C)=O	102	105	<1
CC(=O)CNOC(C)=O	C=C(O)ONC=C(C)O	148	150	<1
CC(=O)CNOC(C)=O	C=C(O)CNOC(=C)O	150	155	<1
CC(=O)CNOC(C)=O	C=C(O)CNOC(C)=O	42	45	<1
CC(=O)ONCCF	C=C(O)ONCCF	100	104	<1
C#CCCC(C)C(=O)O	C#CCCC(C)=C(O)O	110	104	<1
C#CC1COC(=O)C1Cl	C#CC1COC(O)=C1Cl	94	92	<1